**Reaction enthalpies from bond strengths (computed, gas phase, 298.15 K, bond dissociation enthalpies in kcal/mol, ±0.6 kcal/mol)**

C(#Cc1cccs1)Cc1ccco1 + hydrogen sulfide (S) -> SC#CCc1ccco1 + thiophene (c1ccsc1); broken C-C in C(#Cc1cccs1)Cc1ccco1 144.0, S-H in hydrogen sulfide (S) 90.9; formed C-S in SC#CCc1ccco1 107.0, C-H in thiophene (c1ccsc1) 117.9; ΔH 234.9 - 224.9 = 10.0 kcal/mol